# Computed effects of one substituent (gas phase, 298.15 K, ±0.5 kcal/mol)

## Bond dissociation enthalpy

substituent: molecule, product, bond dissociation enthalpy (kcal/mol)
aminomethyl: NCCNc1cccc(S)c1, NCCNc1c[c]cc(S)c1 + [H], 112.2
phenyl: Sc1cccc(NCc2ccccc2)c1, Sc1c[c]cc(NCc2ccccc2)c1 + [H], 112.5
ethyl: CCCNc1cccc(S)c1, CCCNc1c[c]cc(S)c1 + [H], 112.3
methoxy: COCNc1cccc(S)c1, COCNc1c[c]cc(S)c1 + [H], 112.5
vinyl: C=CCNc1cccc(S)c1, C=CCNc1c[c]cc(S)c1 + [H], 112.4
chloro: Sc1cccc(NCCl)c1, Sc1c[c]cc(NCCl)c1 + [H], 112.7
trifluoromethyl: FC(F)(F)CNc1cccc(S)c1, FC(F)(F)CNc1c[c]cc(S)c1 + [H], 112.6
cyclopropyl: Sc1cccc(NCC2CC2)c1, Sc1c[c]cc(NCC2CC2)c1 + [H], 112.3
bromo: Sc1cccc(NCBr)c1, Sc1c[c]cc(NCBr)c1 + [H], 112.8
methylthio: CSCNc1cccc(S)c1, CSCNc1c[c]cc(S)c1 + [H], 112.4
cyano: N#CCNc1cccc(S)c1, N#CCNc1c[c]cc(S)c1 + [H], 112.7
hydroxymethyl: OCCNc1cccc(S)c1, OCCNc1c[c]cc(S)c1 + [H], 112.3
dimethylamino: CN(C)CNc1cccc(S)c1, CN(C)CNc1c[c]cc(S)c1 + [H], 112.3
fluoro: FCNc1cccc(S)c1, FCNc1c[c]cc(S)c1 + [H], 112.5
acetoxy: CC(=O)OCNc1cccc(S)c1, CC(=O)OCNc1c[c]cc(S)c1 + [H], 112.5
mercapto: SCNc1cccc(S)c1, SCNc1c[c]cc(S)c1 + [H], 112.5
isopropyl: CC(C)CNc1cccc(S)c1, CC(C)CNc1c[c]cc(S)c1 + [H], 112.3
carboxy: O=C(O)CNc1cccc(S)c1, O=C(O)CNc1c[c]cc(S)c1 + [H], 112.4
H: CNc1cccc(S)c1, CNc1c[c]cc(S)c1 + [H], 112.3
acetamido: CC(=O)NCNc1cccc(S)c1, CC(=O)NCNc1c[c]cc(S)c1 + [H], 112.4
nitro: O=[N+]([O-])CNc1cccc(S)c1, O=[N+]([O-])CNc1c[c]cc(S)c1 + [H], 112.9
carbamoyl: NC(=O)CNc1cccc(S)c1, NC(=O)CNc1c[c]cc(S)c1 + [H], 112.7
methoxycarbonyl: COC(=O)CNc1cccc(S)c1, COC(=O)CNc1c[c]cc(S)c1 + [H], 112.4
benzyl: Sc1cccc(NCCc2ccccc2)c1, Sc1c[c]cc(NCCc2ccccc2)c1 + [H], 112.3
tert-butyl: CC(C)(C)CNc1cccc(S)c1, CC(C)(C)CNc1c[c]cc(S)c1 + [H], 112.3
hydroxy: OCNc1cccc(S)c1, OCNc1c[c]cc(S)c1 + [H], 112.5
formyl: O=CCNc1cccc(S)c1, O=CCNc1c[c]cc(S)c1 + [H], 112.4
ethynyl: C#CCNc1cccc(S)c1, C#CCNc1c[c]cc(S)c1 + [H], 112.4
methylsulfonyl: CS(=O)(=O)CNc1cccc(S)c1, CS(=O)(=O)CNc1c[c]cc(S)c1 + [H], 112.7
acetyl: CC(=O)CNc1cccc(S)c1, CC(=O)CNc1c[c]cc(S)c1 + [H], 112.4
methyl: CCNc1cccc(S)c1, CCNc1c[c]cc(S)c1 + [H], 112.3
amino: NCNc1cccc(S)c1, NCNc1c[c]cc(S)c1 + [H], 112.3

methoxymethyl: COCC(=S)CC#N, COCC(=S)[CH]C#N + [H], 81.4
2-hydroxyethyl: N#CCC(=S)CCO, N#C[CH]C(=S)CCO + [H], 79.9
aminomethyl: N#CCC(=S)CN, N#C[CH]C(=S)CN + [H], 80.3
dihydroxyboryl: N#CCC(=S)B(O)O, N#C[CH]C(=S)B(O)O + [H], 79.0
4-fluorophenyl: N#CCC(=S)c1ccc(F)cc1, N#C[CH]C(=S)c1ccc(F)cc1 + [H], 80.7
methylsulfinyl: CS(=O)C(=S)CC#N, CS(=O)C(=S)[CH]C#N + [H], 82.3
H: N#CCC=S, N#C[CH]C=S + [H], 77.8

## Proton affinity

substituent: molecule, product, proton affinity (kcal/mol)
methylsulfonyl: CS(=O)(=O)CC(=O)c1cccc(Cl)c1, CS(=O)(=O)CC(=[OH+])c1cccc(Cl)c1, 195.6
mercapto: O=C(CS)c1cccc(Cl)c1, [OH+]=C(CS)c1cccc(Cl)c1, 205.1
H: CC(=O)c1cccc(Cl)c1, CC(=[OH+])c1cccc(Cl)c1, 201.0
acetoxy: CC(=O)OCC(=O)c1cccc(Cl)c1, CC(=O)OCC(=[OH+])c1cccc(Cl)c1, 206.7
chloro: O=C(CCl)c1cccc(Cl)c1, [OH+]=C(CCl)c1cccc(Cl)c1, 200.5
bromo: O=C(CBr)c1cccc(Cl)c1, [OH+]=C(CBr)c1cccc(Cl)c1, 196.6
benzyl: O=C(CCc1ccccc1)c1cccc(Cl)c1, [OH+]=C(CCc1ccccc1)c1cccc(Cl)c1, 209.5
fluoro: O=C(CF)c1cccc(Cl)c1, [OH+]=C(CF)c1cccc(Cl)c1, 200.0
methoxy: COCC(=O)c1cccc(Cl)c1, COCC(=[OH+])c1cccc(Cl)c1, 209.7
methylthio: CSCC(=O)c1cccc(Cl)c1, CSCC(=[OH+])c1cccc(Cl)c1, 207.8
ethynyl: C#CCC(=O)c1cccc(Cl)c1, C#CCC(=[OH+])c1cccc(Cl)c1, 204.7
formyl: O=CCC(=O)c1cccc(Cl)c1, O=CCC(=[OH+])c1cccc(Cl)c1, 206.8
methyl: CCC(=O)c1cccc(Cl)c1, CCC(=[OH+])c1cccc(Cl)c1, 203.5
methoxycarbonyl: COC(=O)CC(=O)c1cccc(Cl)c1, COC(=O)CC(=[OH+])c1cccc(Cl)c1, 212.9
isopropyl: CC(C)CC(=O)c1cccc(Cl)c1, CC(C)CC(=[OH+])c1cccc(Cl)c1, 203.2
carboxy: O=C(O)CC(=O)c1cccc(Cl)c1, O=C(O)CC(=[OH+])c1cccc(Cl)c1, 209.3
phenyl: O=C(Cc1ccccc1)c1cccc(Cl)c1, [OH+]=C(Cc1ccccc1)c1cccc(Cl)c1, 209.3
vinyl: C=CCC(=O)c1cccc(Cl)c1, C=CCC(=[OH+])c1cccc(Cl)c1, 206.7
tert-butyl: CC(C)(C)CC(=O)c1cccc(Cl)c1, CC(C)(C)CC(=[OH+])c1cccc(Cl)c1, 206.8
cyclopropyl: O=C(CC1CC1)c1cccc(Cl)c1, [OH+]=C(CC1CC1)c1cccc(Cl)c1, 208.9
ethyl: CCCC(=O)c1cccc(Cl)c1, CCCC(=[OH+])c1cccc(Cl)c1, 203.8
amino: NCC(=O)c1cccc(Cl)c1, NCC(=[OH+])c1cccc(Cl)c1, 214.3
hydroxymethyl: O=C(CCO)c1cccc(Cl)c1, OCCC(=[OH+])c1cccc(Cl)c1, 210.3
trifluoromethyl: O=C(CC(F)(F)F)c1cccc(Cl)c1, [OH+]=C(CC(F)(F)F)c1cccc(Cl)c1, 195.4
hydroxy: O=C(CO)c1cccc(Cl)c1, OCC(=[OH+])c1cccc(Cl)c1, 203.6
nitro: O=C(C[N+](=O)[O-])c1cccc(Cl)c1, O=[N+]([O-])CC(=[OH+])c1cccc(Cl)c1, 197.0
cyano: N#CCC(=O)c1cccc(Cl)c1, N#CCC(=[OH+])c1cccc(Cl)c1, 193.5
acetyl: CC(=O)CC(=O)c1cccc(Cl)c1, CC(=O)CC(=[OH+])c1cccc(Cl)c1, 211.4